Distorted molecules, calculated positions (pm) and forces (nN, ±0.014). Atoms in the order of the SMILES, hydrogens last

C/C=C/C=C/C=C/NC(C)=O:

Energy above the relaxed shape: 806 zJ

atom  x (pm)  y (pm)  z (pm)  Fx (nN)  Fy (nN)  Fz (nN)
C1    454.1   307.0   56.3    2.709    5.131    4.507
C2    373.2   197.5   7.3     -7.401   3.043    3.720
C3    237.2   184.6   42.3    4.070    -0.537   1.822
C4    155.3   75.1    -8.0    3.285    -0.725   -4.031
C5    27.0    53.5    28.8    3.684    -2.250   -3.981
C6    -44.2   -56.1   -36.5   -6.097   9.515    11.333
C7    -168.4  -75.4   7.1     0.664    -7.224   -6.894
N8    -249.2  -183.1  -48.1   -2.917   8.354    8.089
C9    -390.0  -190.6  6.6     19.655   -23.968  -28.484
C10   -449.4  -312.5  -67.4   -2.740   -0.468   -6.206
O11   -439.6  -137.6  81.1    -14.909  19.660   24.877
H12   553.2   277.9   102.0   -1.441   -0.315   -0.821
H13   404.1   366.2   144.5   0.991    -1.852   -2.625
H14   486.7   389.2   -15.0   -1.155   -1.840   0.428
H15   411.7   147.7   -70.7   1.739    -3.540   -4.260
H16   202.9   240.3   136.9   0.509    -0.997   -2.792
H17   213.1   12.0    -102.1  -3.053   2.434    4.595
H18   -9.2    127.6   93.0    -1.971   0.712    1.778
H19   -1.0    -107.6  -101.0  6.058    -7.148   -9.045
H20   -207.0  -18.1   78.6    -3.009   3.181    4.310
H21   -205.1  -237.2  -114.0  0.482    -2.717   -2.656
H22   -511.8  -373.6  -2.8    0.020    0.210    0.234
H23   -386.3  -390.5  -139.7  -1.857   3.973    3.409
H24   -526.9  -255.8  -144.2  2.688    -2.630   2.695

C=CO[C@H](/C=C/C#N)CC#N:

Energy above the relaxed shape: 245 zJ

atom  x (pm)  y (pm)  z (pm)  Fx (nN)  Fy (nN)  Fz (nN)
C1    118.4   84.3    -215.0  -1.569   -2.210   1.187
C2    59.0    172.0   -130.0  0.972    -3.132   0.740
O3    15.8    141.9   0.0     0.774    2.453    -1.381
C4    50.6    19.6    53.6    -1.887   -3.169   -1.752
C5    -53.5   -87.7   0.4     6.975    -3.851   6.709
C6    -163.8  -68.4   -61.3   -2.842   9.765    -3.208
C7    -259.8  -160.7  -90.0   -5.603   -6.895   -2.460
N8    -338.3  -244.5  -121.2  3.021    3.598    1.409
C9    45.8    33.8    211.1   6.624    -0.221   -6.116
C10   88.0    -85.7   272.2   1.172    -10.486  5.524
N11   110.8   -192.6  325.1   -1.293   7.841    -3.941
H12   140.0   112.5   -316.3  0.312    0.721    -0.092
H13   125.1   -29.8   -199.6  -0.105   3.452    0.225
H14   42.0    275.6   -149.5  -0.088   0.497    -0.314
H15   150.7   -12.9   18.4    -0.595   0.360    0.637
H16   -32.5   -193.8  42.7    -0.381   2.784    -1.432
H17   -190.2  45.2    -96.3   1.031    -4.495   1.314
H18   121.3   108.5   229.4   0.048    0.910    0.541
H19   -45.1   66.2    231.4   -6.563   2.080    2.411

FC(F)[C@H]1C[C@H]1CCl:

Energy above the relaxed shape: 57 zJ

atom  x (pm)  y (pm)  z (pm)  Fx (nN)  Fy (nN)  Fz (nN)
F1    99.1    161.6   -71.4   -0.437   -0.342   1.447
C2    99.1    120.7   62.2    3.353    -2.318   -1.878
F3    95.1    229.3   137.3   -0.808   1.765    1.003
C4    -11.4   26.0    92.6    -1.647   1.657    -1.315
C5    -142.7  38.9    10.2    2.246    -3.744   3.819
C6    -51.7   -84.9   1.7     -2.792   -0.978   4.624
C7    16.1    -117.3  -119.4  1.334    -0.566   -4.171
Cl8   174.7   -193.8  -95.6   0.786    -0.484   0.586
H9    200.0   74.5    79.1    -1.367   0.447    -0.429
H10   -22.6   10.0    198.7   -0.006   -0.113   0.016
H11   -232.0  27.5    68.7    -0.454   0.208    -0.359
H12   -140.1  99.0    -73.0   -0.139   2.272    -2.422
H13   -86.2   -174.6  60.5    0.457    1.645    -1.263
H14   39.3    -31.3   -180.7  -0.291   0.349    0.009
H15   -38.4   -188.1  -181.9  -0.233   0.202    0.333

C[S@](=O)CSSCF:

Energy above the relaxed shape: 380 zJ

atom  x (pm)  y (pm)  z (pm)  Fx (nN)  Fy (nN)  Fz (nN)
C1    -66.9   -39.0   203.3   -8.133   7.487    11.934
S2    52.1    -111.7  128.9   7.374    0.319    -9.333
O3    139.8   2.1     76.2    0.201    -1.694   2.104
C4    -46.6   -140.1  -26.6   5.075    -7.376   0.793
S5    -119.5  -15.7   -111.3  -5.144   2.331    1.814
S6    1.0     42.9    -247.0  2.376    0.812    -4.509
C7    101.9   176.5   -175.4  -3.327   0.922    -6.527
F8    26.0    289.7   -161.5  0.861    -0.052   0.451
H9    -26.4   4.9     307.1   -0.545   -1.480   -3.323
H10   -124.9  49.0    170.1   1.512    -0.477   -1.756
H11   -147.8  -99.1   244.5   0.277    -1.511   -0.438
H12   16.0    -207.6  -95.6   -0.579   2.122    1.461
H13   -108.3  -215.6  15.0    -2.959   -0.754   -0.074
H14   123.4   126.6   -92.4   2.744    -1.242   6.689
H15   179.2   187.4   -251.6  0.266    0.592    0.719